Reaction energies (computed, isolated molecules, 298.15 K, machine-learned potential, ±0.6 kcal/mol)

{"reaction": "CC(=O)OC(C)(N)O → C=C(N)OC(C)=O + water, O", "delta_h_kcal_per_mol": 21.8, "gibbs_energy_of_reaction_kcal_per_mol": 9.8}
{"reaction": "CC(=O)OC(C)(N)O + chlorine, ClCl → CC(=O)OC(N)(O)CCl + hydrogen chloride, Cl", "delta_h_kcal_per_mol": -26.3, "gibbs_energy_of_reaction_kcal_per_mol": -25.8}
{"reaction": "CC(=O)OC(C)(N)O + methane, C → ethane, CC + CC(=O)OC(N)O", "delta_h_kcal_per_mol": 7.4, "gibbs_energy_of_reaction_kcal_per_mol": 6.0}
{"reaction": "CC(=O)OC(C)(N)O + chlorine, ClCl → CC(N)(O)OC(=O)CCl + hydrogen chloride, Cl", "delta_h_kcal_per_mol": -22.6, "gibbs_energy_of_reaction_kcal_per_mol": -21.9}
{"reaction": "Sc1nccs1 + chlorine, ClCl → Sc1ncc(Cl)s1 + hydrogen chloride, Cl", "delta_h_kcal_per_mol": -24.0, "gibbs_energy_of_reaction_kcal_per_mol": -23.6}
{"reaction": "Sc1nccs1 + nitric acid, O[N+](=O)[O-] → O=[N+]([O-])c1cnc(S)s1 + water, O", "delta_h_kcal_per_mol": -24.0, "gibbs_energy_of_reaction_kcal_per_mol": -22.6}
{"reaction": "Sc1nccs1 + chlorine, ClCl → Sc1nc(Cl)cs1 + hydrogen chloride, Cl", "delta_h_kcal_per_mol": -27.3, "gibbs_energy_of_reaction_kcal_per_mol": -26.9}
{"reaction": "Sc1nccs1 + nitric acid, O[N+](=O)[O-] → O=[N+]([O-])c1csc(S)n1 + water, O", "delta_h_kcal_per_mol": -25.8, "gibbs_energy_of_reaction_kcal_per_mol": -24.5}